Computed conformers (gas phase, atoms numbered as in the SMILES, hydrogens last, machine-learned potential, ±0.4 kJ/mol)

**CSCN**

| conformer | shape | energy above the lowest (kJ/mol) |
| --- | --- | --- |
| 1 | C1-S2-C3-N4 -68°; S2-C3-N4-H10 -52° | 0.00 |
| 2 | C1-S2-C3-N4 63°; S2-C3-N4-H10 65° | 3.78 |
| 3 | C1-S2-C3-N4 -180°; S2-C3-N4-H10 59° | 3.83 |
| 4 | C1-S2-C3-N4 -70°; S2-C3-N4-H10 68° | 13.73 |
| 5 | C1-S2-C3-N4 166°; S2-C3-N4-H10 -71° | 13.99 |

11
CSCN conformer 1, 0.00 kJ/mol
C 0.3734 -0.9079 -1.3242
S 1.4038 -0.0472 -0.1257
C 0.1594 0.2514 1.1702
N -0.9059 1.1779 0.8724
H -0.4271 -0.2693 -1.6924
H -0.0429 -1.8164 -0.8926
H 1.0118 -1.1759 -2.1619
H 0.7350 0.6227 2.0158
H -0.2734 -0.7067 1.4538
H -0.5264 2.0541 0.5391
H -1.5078 0.8171 0.1455

11
CSCN conformer 2, 3.78 kJ/mol
C 0.3696 -1.0552 1.3264
S 1.2590 0.3288 0.5957
C 0.3208 0.4913 -0.9312
N -1.0674 0.8383 -0.6707
H 0.4841 -1.9477 0.7144
H -0.6822 -0.8081 1.4322
H 0.8065 -1.2353 2.3052
H 0.3461 -0.4583 -1.4656
H 0.8770 1.2268 -1.5194
H -1.1206 1.7573 -0.2517
H -1.5928 0.8620 -1.5352

11
CSCN conformer 3, 3.83 kJ/mol
C 0.2828 -0.9430 -1.6370
S 1.0413 0.0889 -0.3708
C -0.4161 0.3116 0.7078
N -0.1416 1.1326 1.8586
H -0.5349 -0.4172 -2.1261
H -0.0808 -1.8756 -1.2099
H 1.0478 -1.1688 -2.3753
H -1.2102 0.7678 0.1187
H -0.7517 -0.6709 1.0362
H 0.1724 2.0510 1.5753
H 0.5910 0.7237 2.4225

11
CSCN conformer 4, 13.73 kJ/mol
C -1.4799 0.3466 -0.7375
S 0.1811 0.3273 -1.4322
C 1.0466 -0.4700 -0.0710
N 1.1596 0.3809 1.1041
H -1.5560 1.0361 0.1007
H -1.7792 -0.6541 -0.4295
H -2.1502 0.6865 -1.5227
H 2.0462 -0.6742 -0.4505
H 0.5519 -1.4293 0.1123
H 0.2501 0.5265 1.5218
H 1.7299 -0.0763 1.8045

**CC(C)(COC(=O)[C@@H]1CCCSC1)c1nncc2[nH]ccc12**

| conformer | shape | energy above the lowest (kJ/mol) |
| --- | --- | --- |
| 1 | C1-C2-C4-O5 72°; C2-C4-O5-C6 135°; C4-O5-C6-O7 10°; O5-C6-C8-C9 -164°; C1-C2-C14-N15 5°; C6 on C8 equatorial | 0.00 |
| 2 | C1-C2-C4-O5 171°; C2-C4-O5-C6 102°; C4-O5-C6-O7 7°; O5-C6-C8-C9 -164°; C1-C2-C14-N15 123°; C6 on C8 equatorial | 5.12 |
| 3 | C1-C2-C4-O5 68°; C2-C4-O5-C6 161°; C4-O5-C6-O7 11°; O5-C6-C8-C9 85°; C1-C2-C14-N15 167°; C6 on C8 equatorial | 5.66 |
| 4 | C1-C2-C4-O5 -59°; C2-C4-O5-C6 170°; C4-O5-C6-O7 3°; O5-C6-C8-C9 169°; C1-C2-C14-N15 -178°; C6 on C8 axial | 10.41 |
| 5 | C1-C2-C4-O5 60°; C2-C4-O5-C6 -104°; C4-O5-C6-O7 -1°; O5-C6-C8-C9 -128°; C1-C2-C14-N15 135°; C6 on C8 equatorial | 12.02 |

**C[C@@H](c1cnnnc1)[C@@H]1CS[C@@H]2COC[C@H](C(N)=O)C[C@@H]12**

| conformer | shape | energy above the lowest (kJ/mol) |
| --- | --- | --- |
| 1 | C1-C2-C3-C4 42°; C1-C2-C9-C10 -62°; C15-C16-C17-N18 -17°; C16-C17-N18-H37 -171°; hydrogen bond N18-H···O14 1.98 Å | 0.00 |
| 2 | C1-C2-C3-C4 33°; C1-C2-C9-C10 -68°; C15-C16-C17-N18 79°; C16-C17-N18-H37 5° | 11.96 |
| 3 | C1-C2-C3-C4 14°; C1-C2-C9-C10 74°; C15-C16-C17-N18 85°; C16-C17-N18-H37 178° | 13.77 |
| 4 | C1-C2-C3-C4 64°; C1-C2-C9-C10 -176°; C15-C16-C17-N18 81°; C16-C17-N18-H37 -179° | 24.74 |

**C[C@@H](c1cnnnc1)[C@@H]1CS[C@H]2COC[C@@H](C(N)=O)C[C@H]12**

| conformer | shape | energy above the lowest (kJ/mol) |
| --- | --- | --- |
| 1 | C1-C2-C3-C4 -123°; C1-C2-C9-C10 -66°; C15-C16-C17-N18 7°; C16-C17-N18-H37 176°; hydrogen bond N18-H···O14 1.98 Å | 0.00 |
| 2 | C1-C2-C3-C4 57°; C1-C2-C9-C10 -169°; C15-C16-C17-N18 3°; C16-C17-N18-H37 175°; hydrogen bond N18-H···O14 2.00 Å | 0.50 |
| 3 | C1-C2-C3-C4 -127°; C1-C2-C9-C10 -61°; C15-C16-C17-N18 -95°; C16-C17-N18-H37 174° | 6.10 |

**C[C@@H](c1cnnnc1)[C@@H]1CS[C@H]2COC[C@H](C(N)=O)C[C@H]12**

| conformer | shape | energy above the lowest (kJ/mol) |
| --- | --- | --- |
| 1 | C1-C2-C3-C4 -122°; C1-C2-C9-C10 -66°; C15-C16-C17-N18 -38°; C16-C17-N18-H37 -1°; hydrogen bond N18-H···O14 2.12 Å | 0.00 |
| 2 | C1-C2-C3-C4 -124°; C1-C2-C9-C10 -160°; C15-C16-C17-N18 -38°; C16-C17-N18-H37 -1°; hydrogen bond N18-H···O14 2.12 Å | 2.52 |
| 3 | C1-C2-C3-C4 55°; C1-C2-C9-C10 -156°; C15-C16-C17-N18 105°; C16-C17-N18-H37 -176° | 6.44 |
| 4 | C1-C2-C3-C4 51°; C1-C2-C9-C10 -67°; C15-C16-C17-N18 92°; C16-C17-N18-H37 -174° | 8.10 |
| 5 | C1-C2-C3-C4 -130°; C1-C2-C9-C10 -71°; C15-C16-C17-N18 96°; C16-C17-N18-H37 -175° | 8.21 |

**C[C@@H](c1cnnnc1)[C@H]1CS[C@@H]2COC[C@H](C(N)=O)C[C@H]12**

| conformer | shape | energy above the lowest (kJ/mol) |
| --- | --- | --- |
| 1 | C1-C2-C3-C4 42°; C1-C2-C9-C10 55°; C15-C16-C17-N18 135°; C16-C17-N18-H37 8° | 0.00 |
| 2 | C1-C2-C3-C4 61°; C1-C2-C9-C10 62°; C15-C16-C17-N18 111°; C16-C17-N18-H37 2° | 8.40 |
| 3 | C1-C2-C3-C4 47°; C1-C2-C9-C10 55°; C15-C16-C17-N18 150°; C16-C17-N18-H37 8° | 14.97 |
| 4 | C1-C2-C3-C4 62°; C1-C2-C9-C10 71°; C15-C16-C17-N18 76°; C16-C17-N18-H37 15° | 18.78 |